## Computed enthalpies of homolysis (gas phase, 298.15 K, from a machine-learned potential, ±0.5 kcal/mol)

### C=CCC(COC)=NO

| bond | radicals formed | enthalpy of homolysis (kcal/mol) |
| --- | --- | --- |
| C-C | vinyl radical ([CH]=C) + [CH2]C(COC)=NO | 87.7 |
| C-C | allyl radical ([CH2]C=C) + COC[C]=NO | 83.7 |
| C-C | C=CC[C]=NO + [CH2]OC | 93.3 |
| C-O | [CH2]C(CC=C)=NO + methoxy radical (C[O]) | 72.4 |
| C-O | C=CCC(C[O])=NO + methyl radical ([CH3]) | 84.2 |
| N-O | C=CCC(=[N])COC + hydroxyl radical ([OH]) | 62.0 |
| C-H | [CH]=CCC(COC)=NO + hydrogen atom ([H]) | 111.4 |
| C-H | C=[C]CC(COC)=NO + hydrogen atom ([H]) | 108.4 |
| C-H | C=C[CH]C(COC)=NO + hydrogen atom ([H]) | 78.3 |
| C-H | C=CCC([CH]OC)=NO + hydrogen atom ([H]) | 83.0 |
| C-H | [CH2]OCC(CC=C)=NO + hydrogen atom ([H]) | 96.3 |
| O-H | C=CCC(COC)=N[O] + hydrogen atom ([H]) | 84.9 |

### 2-aminomethylthiophene (NCc1cccs1)

| bond | radicals formed | enthalpy of homolysis (kcal/mol) |
| --- | --- | --- |
| C-N | amino radical ([NH2]) + [CH2]c1cccs1 | 70.6 |
| C-C | [CH2]N + [c]1cccs1 | 100.4 |
| N-H | [NH]Cc1cccs1 + hydrogen atom ([H]) | 100.9 |
| C-H | N[CH]c1cccs1 + hydrogen atom ([H]) | 78.6 |
| C-H | NCc1[c]ccs1 + hydrogen atom ([H]) | 115.3 |
| C-H | NCc1c[c]cs1 + hydrogen atom ([H]) | 115.2 |
| C-H | NCc1cc[c]s1 + hydrogen atom ([H]) | 117.3 |

### CC(N)(C#N)CC#N

| bond | radicals formed | enthalpy of homolysis (kcal/mol) |
| --- | --- | --- |
| C-C | methyl radical ([CH3]) + N#CC[C](N)C#N | 74.6 |
| C-N | C[C](C#N)CC#N + amino radical ([NH2]) | 78.4 |
| C-C | C[C](N)CC#N + [C]#N | 108.4 |
| C-C | C[C](N)C#N + [CH2]C#N | 64.9 |
| C-C | [CH2]C(C)(N)C#N + [C]#N | 119.8 |
| C-H | [CH2]C(N)(C#N)CC#N + hydrogen atom ([H]) | 103.4 |
| N-H | CC([NH])(C#N)CC#N + hydrogen atom ([H]) | 103.4 |
| C-H | CC(N)(C#N)[CH]C#N + hydrogen atom ([H]) | 95.5 |